Proton affinities (computed, isolated molecules, 298.15 K, ±2 kJ/mol):

CC(=O)CCC(=O)OC(=O)CC(F)(F)F

ion formed: atom, proton affinity (kJ/mol)
CC(=[OH+])CCC(=O)OC(=O)CC(F)(F)F: O, 859.9
CC(=O)CCC(=O)OC(=[OH+])CC(F)(F)F: O, 832.8

C#CCNC(=O)c1cccc(O)c1

C#CCNC(=[OH+])c1cccc(O)c1: O, 902.7
C#CCNC(=O)c1cccc([OH2+])c1: O, 740.3

COC(CC(C)=O)=NCC=O

COC(CC(C)=O)=[NH+]CC=O: N, 964.2
COC(CC(C)=[OH+])=NCC=O: O, 889.1
COC(CC(C)=O)=NCC=[OH+]: O, 881.6